Conformers, calculated (isolated molecules, atoms numbered as in the SMILES, hydrogens last, machine-learned potential, ±0.4 kJ/mol)

CCNS(=O)(=O)c1cccc(Cl)c1:

conformer	shape	ΔE (kJ/mol)
1	C1-C2-N3-S4 169°; C2-N3-S4-O5 -51°; N3-S4-C7-C8 88°	0.00
2	C1-C2-N3-S4 170°; C2-N3-S4-O5 176°; N3-S4-C7-C8 -92°	0.17
3	C1-C2-N3-S4 -176°; C2-N3-S4-O5 -161°; N3-S4-C7-C8 76°	3.82
4	C1-C2-N3-S4 85°; C2-N3-S4-O5 -157°; N3-S4-C7-C8 80°	4.00
5	C1-C2-N3-S4 84°; C2-N3-S4-O5 -23°; N3-S4-C7-C8 -103°	4.10

CCNS(=O)(=O)c1cccc(N)c1:

conformer	shape	ΔE (kJ/mol)
1	C1-C2-N3-S4 -171°; C2-N3-S4-O5 52°; N3-S4-C7-C8 -85°; C10-C11-N12-H23 -27°	0.00
2	C1-C2-N3-S4 170°; C2-N3-S4-O5 -52°; N3-S4-C7-C8 -90°; C10-C11-N12-H23 -27°	0.18
3	C1-C2-N3-S4 176°; C2-N3-S4-O5 31°; N3-S4-C7-C8 106°; C10-C11-N12-H23 158°	4.64
4	C1-C2-N3-S4 176°; C2-N3-S4-O5 162°; N3-S4-C7-C8 -74°; C10-C11-N12-H23 -26°	4.66
5	C1-C2-N3-S4 177°; C2-N3-S4-O5 162°; N3-S4-C7-C8 102°; C10-C11-N12-H23 158°	4.69

CCc1cccc(S(=O)(=O)NCBr)c1:

conformer	shape	ΔE (kJ/mol)
1	C1-C2-C3-C4 -92°; C6-C7-S8-O9 -165°; C7-S8-N11-C12 74°; S8-N11-C12-Br13 -87°	0.00
2	C1-C2-C3-C4 -93°; C6-C7-S8-O9 151°; C7-S8-N11-C12 94°; S8-N11-C12-Br13 86°	13.23
3	C1-C2-C3-C4 90°; C6-C7-S8-O9 -24°; C7-S8-N11-C12 -65°; S8-N11-C12-Br13 -155°	16.52
4	C1-C2-C3-C4 -100°; C6-C7-S8-O9 -24°; C7-S8-N11-C12 66°; S8-N11-C12-Br13 154°	16.54

CCc1cccc(S(=O)(=O)NCC(C)(C)C)c1:

conformer	shape	ΔE (kJ/mol)
1	C1-C2-C3-C4 -93°; C6-C7-S8-O9 -161°; C7-S8-N11-C12 61°; S8-N11-C12-C13 154°; N11-C12-C13-C14 177°	0.00
2	C1-C2-C3-C4 -87°; C6-C7-S8-O9 164°; C7-S8-N11-C12 -61°; S8-N11-C12-C13 -154°; N11-C12-C13-C14 63°	0.25
3	C1-C2-C3-C4 90°; C6-C7-S8-O9 -18°; C7-S8-N11-C12 -60°; S8-N11-C12-C13 -155°; N11-C12-C13-C14 -176°	0.41
4	C1-C2-C3-C4 -91°; C6-C7-S8-O9 -18°; C7-S8-N11-C12 -60°; S8-N11-C12-C13 -156°; N11-C12-C13-C14 -177°	0.59
5	C1-C2-C3-C4 -96°; C6-C7-S8-O9 -31°; C7-S8-N11-C12 82°; S8-N11-C12-C13 -140°; N11-C12-C13-C14 -179°	2.24

CCc1cccc(S(=O)(=O)NCC(C)C)c1:

conformer	shape	ΔE (kJ/mol)
1	C1-C2-C3-C4 -84°; C6-C7-S8-O9 -157°; C7-S8-N11-C12 -62°; S8-N11-C12-C13 -160°; N11-C12-C13-C14 63°	0.00
2	C1-C2-C3-C4 91°; C6-C7-S8-O9 -154°; C7-S8-N11-C12 -60°; S8-N11-C12-C13 -162°; N11-C12-C13-C14 177°	0.15
3	C1-C2-C3-C4 -89°; C6-C7-S8-O9 -173°; C7-S8-N11-C12 81°; S8-N11-C12-C13 -155°; N11-C12-C13-C14 -172°	2.87
4	C1-C2-C3-C4 90°; C6-C7-S8-O9 -41°; C7-S8-N11-C12 82°; S8-N11-C12-C13 -155°; N11-C12-C13-C14 -174°	2.98

CCc1cccc(S(=O)(=O)NCN(C)C)c1:

conformer	shape	ΔE (kJ/mol)
1	C1-C2-C3-C4 -97°; C6-C7-S8-O9 -162°; C7-S8-N11-C12 68°; S8-N11-C12-N13 122°; N11-C12-N13-C14 62°	0.00
2	C1-C2-C3-C4 -84°; C6-C7-S8-O9 154°; C7-S8-N11-C12 69°; S8-N11-C12-N13 123°; N11-C12-N13-C14 62°	0.19
3	C1-C2-C3-C4 -87°; C6-C7-S8-O9 -17°; C7-S8-N11-C12 -69°; S8-N11-C12-N13 -121°; N11-C12-N13-C14 64°	0.46
4	C1-C2-C3-C4 86°; C6-C7-S8-O9 -27°; C7-S8-N11-C12 61°; S8-N11-C12-N13 165°; N11-C12-N13-C14 167°	2.18
5	C1-C2-C3-C4 -90°; C6-C7-S8-O9 157°; C7-S8-N11-C12 60°; S8-N11-C12-N13 165°; N11-C12-N13-C14 -71°	2.22